**Conformers, computed (isolated molecules, atoms numbered as in the SMILES, hydrogens last, ±0.1 kcal/mol)**

**C[S@@](=O)/C=C(\c1ccc(N)cc1)C1CC1**

conformer	shape	relative energy (kcal/mol)
1	C1-S2-C4-C5 148°; C4-C5-C6-C7 43°; C8-C9-N10-H22 155°; C4-C5-C13-C14 13°	0.00
2	C1-S2-C4-C5 68°; C4-C5-C6-C7 47°; C8-C9-N10-H22 25°; C4-C5-C13-C14 11°	0.87
3	C1-S2-C4-C5 148°; C4-C5-C6-C7 52°; C8-C9-N10-H22 -26°; C4-C5-C13-C14 -16°	0.88
4	C1-S2-C4-C5 148°; C4-C5-C6-C7 48°; C8-C9-N10-H22 156°; C4-C5-C13-C14 -24°	0.94
5	C1-S2-C4-C5 73°; C4-C5-C6-C7 55°; C8-C9-N10-H22 156°; C4-C5-C13-C14 -93°	1.71

**CCO[C@@H](C)Oc1nnn[nH]1**

conformer	shape	relative energy (kcal/mol)
1	C1-C2-O3-C4 -176°; C2-O3-C4-C5 169°; O3-C4-O6-C7 157°; C4-O6-C7-N8 0°	0.00
2	C1-C2-O3-C4 -172°; C2-O3-C4-C5 171°; O3-C4-O6-C7 103°; C4-O6-C7-N8 2°	0.09
3	C1-C2-O3-C4 -83°; C2-O3-C4-C5 167°; O3-C4-O6-C7 157°; C4-O6-C7-N8 1°	0.94
4	C1-C2-O3-C4 77°; C2-O3-C4-C5 158°; O3-C4-O6-C7 156°; C4-O6-C7-N8 0°	1.49

**CN1C[C@@H]([P@@](C)CC(F)F)[C@@H](C(=O)O)[C@@H]2[C@@H](C(F)F)CS[C@@H]21**

conformer	shape	relative energy (kcal/mol)
1	C3-C4-P5-C6 -84°; C4-P5-C7-C8 168°; P5-C7-C8-F9 63°; C4-C11-C12-O13 5°; C11-C12-O14-H36 179°; C1 on N2 equatorial; P5 on C4 equatorial; C12 on C11 axial; C16 on C15 axial; S21 on C22 equatorial	0.00
2	C3-C4-P5-C6 -81°; C4-P5-C7-C8 168°; P5-C7-C8-F9 -180°; C4-C11-C12-O13 15°; C11-C12-O14-H36 -179°; C1 on N2 equatorial; P5 on C4 equatorial; C12 on C11 axial; C16 on C15 axial; S21 on C22 equatorial	0.17
3	C3-C4-P5-C6 -172°; C4-P5-C7-C8 113°; P5-C7-C8-F9 176°; C4-C11-C12-O13 83°; C11-C12-O14-H36 176°; C1 on N2 equatorial; P5 on C4 equatorial; C12 on C11 axial; C16 on C15 axial; S21 on C22 equatorial	0.46
4	C3-C4-P5-C6 -174°; C4-P5-C7-C8 -175°; P5-C7-C8-F9 179°; C4-C11-C12-O13 82°; C11-C12-O14-H36 176°; C1 on N2 equatorial; P5 on C4 equatorial; C12 on C11 axial; C16 on C15 axial; S21 on C22 equatorial	1.04
5	C3-C4-P5-C6 -170°; C4-P5-C7-C8 -51°; P5-C7-C8-F9 -58°; C4-C11-C12-O13 76°; C11-C12-O14-H36 177°; C1 on N2 equatorial; P5 on C4 equatorial; C12 on C11 axial; C16 on C15 axial; S21 on C22 equatorial	1.57

**CN1C[C@@H]([P@@](C)CC(F)F)[C@@H](C(=O)O)[C@@H]2[C@H](C(F)F)CS[C@@H]21**

conformer	shape	relative energy (kcal/mol)
1	C3-C4-P5-C6 94°; C4-P5-C7-C8 64°; P5-C7-C8-F9 64°; C4-C11-C12-O13 108°; C11-C12-O14-H36 179°; C1 on N2 equatorial; P5 on C4 axial; C12 on C11 equatorial; C16 on C15 equatorial; S21 on C22 axial	0.00
2	C3-C4-P5-C6 -139°; C4-P5-C7-C8 180°; P5-C7-C8-F9 68°; C4-C11-C12-O13 -91°; C11-C12-O14-H36 -179°; C1 on N2 equatorial; P5 on C4 axial; C12 on C11 equatorial; C16 on C15 equatorial; S21 on C22 axial	1.59
3	C3-C4-P5-C6 -144°; C4-P5-C7-C8 -170°; P5-C7-C8-F9 179°; C4-C11-C12-O13 91°; C11-C12-O14-H36 176°; C1 on N2 equatorial; P5 on C4 axial; C12 on C11 equatorial; C16 on C15 equatorial; S21 on C22 axial	2.27
4	C3-C4-P5-C6 79°; C4-P5-C7-C8 85°; P5-C7-C8-F9 -64°; C4-C11-C12-O13 -114°; C11-C12-O14-H36 0°; hydrogen bond O14-H···N2 1.75 Å	2.45
5	C3-C4-P5-C6 70°; C4-P5-C7-C8 67°; P5-C7-C8-F9 -178°; C4-C11-C12-O13 -111°; C11-C12-O14-H36 0°; hydrogen bond O14-H···N2 1.76 Å	3.95

**CN1C[C@@H]([P@@](C)CC(F)F)[C@@H](C(=O)O)[C@H]2[C@H]1SC[C@H]2C(F)F**

conformer	shape	relative energy (kcal/mol)
1	C3-C4-P5-C6 -139°; C4-P5-C7-C8 -174°; P5-C7-C8-F9 -53°; C4-C11-C12-O13 105°; C11-C12-O14-H36 180°; C1 on N2 equatorial; P5 on C4 axial; C12 on C11 equatorial; C19 on C15 equatorial; S17 on C16 equatorial	0.00
2	C3-C4-P5-C6 92°; C4-P5-C7-C8 -121°; P5-C7-C8-F9 178°; C4-C11-C12-O13 99°; C11-C12-O14-H36 180°; C1 on N2 equatorial; P5 on C4 axial; C12 on C11 equatorial; C19 on C15 equatorial; S17 on C16 equatorial	0.30
3	C3-C4-P5-C6 -160°; C4-P5-C7-C8 113°; P5-C7-C8-F9 -61°; C4-C11-C12-O13 112°; C11-C12-O14-H36 179°; C1 on N2 equatorial; P5 on C4 axial; C12 on C11 equatorial; C19 on C15 equatorial; S17 on C16 equatorial	1.19
4	C3-C4-P5-C6 -80°; C4-P5-C7-C8 87°; P5-C7-C8-F9 172°; C4-C11-C12-O13 66°; C11-C12-O14-H36 177°	4.93
5	C3-C4-P5-C6 -178°; C4-P5-C7-C8 103°; P5-C7-C8-F9 177°; C4-C11-C12-O13 -108°; C11-C12-O14-H36 0°; hydrogen bond O14-H···N2 1.85 Å	5.11

**CC(C)(C)c1cccnc1NC(=O)NS(=O)(=O)c1[nH]nnc1Cl**

conformer	shape	relative energy (kcal/mol)
1	C1-C2-C5-C6 1°; N9-C10-N11-C12 -5°; C10-N11-C12-O13 179°; N11-C12-N14-S15 -173°; C12-N14-S15-O16 47°; hydrogen bond N14-H···N9 1.82 Å; hydrogen bond N19-H···O13 2.08 Å	0.00
2	C1-C2-C5-C6 119°; N9-C10-N11-C12 -1°; C10-N11-C12-O13 177°; N11-C12-N14-S15 -175°; C12-N14-S15-O16 48°; hydrogen bond N14-H···N9 1.81 Å; hydrogen bond N19-H···O13 2.10 Å	0.01
3	C1-C2-C5-C6 117°; N9-C10-N11-C12 -2°; C10-N11-C12-O13 -174°; N11-C12-N14-S15 178°; C12-N14-S15-O16 177°; hydrogen bond N14-H···N9 1.81 Å; hydrogen bond N19-H···O13 2.17 Å	0.05